# Reaction enthalpies from bond strengths, calculated (gas phase, 298.15 K, bond dissociation enthalpies in kJ/mol, from a machine-learned potential, ±2 kJ/mol)

CSCC1CC1 + hydrogen bromide (Br) -> BrCSCC1CC1 + hydrogen ([H][H]); broken C-H in CSCC1CC1 392, Br-H in hydrogen bromide (Br) 365; formed C-Br in BrCSCC1CC1 267, H-H in hydrogen ([H][H]) 435; ΔH 757 - 702 = 55 kJ/mol

C=CCCc1cccc(CC(C)=O)c1 + chloromethane (CCl) -> CCc1cccc(CC(C)=O)c1 + C=CCCl; broken C-C in C=CCCc1cccc(CC(C)=O)c1 263, C-Cl in chloromethane (CCl) 350; formed C-C in CCc1cccc(CC(C)=O)c1 325, C-Cl in C=CCCl 290; ΔH 613 - 615 = -2 kJ/mol